Calculated binding of pairs of molecules (isolated molecules, best geometry found, against the relaxed molecules far apart, from a machine-learned potential, ±0.4 kJ/mol):

| pair | interaction energy (kJ/mol) | closest contact |
| --- | --- | --- |
| CF (fluoromethane) with CCCC (butane) | -7 | H···H 2.54 Å |
| C#N (hydrogen cyanide) with NN (hydrazine) | -26 | H···N 2.08 Å |
| CSC[SiH3] with Br (hydrogen bromide) | -27 | S···H 2.19 Å |

19
CF and CCCC, interaction energy -7 kJ/mol
C 0.07 -0.27 -2.65
F 0.50 1.03 -2.48
H 0.61 -0.92 -1.96
H -1.00 -0.31 -2.44
H 0.26 -0.58 -3.68
C -1.44 1.36 0.54
C -0.79 0.03 0.90
C 0.73 0.13 1.01
C 1.38 -1.21 1.33
H -1.06 1.72 -0.41
H -1.22 2.11 1.30
H -2.52 1.27 0.47
H -1.05 -0.73 0.16
H -1.19 -0.34 1.85
H 1.12 0.52 0.07
H 0.98 0.86 1.78
H 1.01 -1.60 2.28
H 1.15 -1.95 0.56
H 2.46 -1.12 1.40

9
C#N and NN, interaction energy -26 kJ/mol
C 1.08 1.53 -1.32
N 1.31 2.55 -1.81
H 0.84 0.58 -0.86
N -0.72 -0.27 1.19
N 0.01 -1.00 0.20
H -1.06 0.58 0.75
H -1.53 -0.79 1.51
H 0.68 -1.57 0.69
H -0.59 -1.62 -0.33

14
CSC[SiH3] and Br, interaction energy -27 kJ/mol
C -0.54 0.62 2.10
S 0.68 -0.11 1.00
C -0.39 -0.63 -0.35
Si 0.62 -1.33 -1.77
H -1.05 1.45 1.61
H -1.26 -0.13 2.42
H -0.01 1.00 2.97
H -1.10 -1.38 0.01
H -0.96 0.23 -0.71
H 1.38 -2.50 -1.32
H -0.31 -1.73 -2.85
H 1.55 -0.30 -2.27
Br 0.53 3.00 -0.79
H 0.87 1.80 -0.05